Computed bond strengths of CS(=O)(=O)c1ccc(S)nn1 (gas phase, 298.15 K, from a machine-learned potential, ±0.5 kcal/mol)

bond: radicals formed, bond dissociation enthalpy (kcal/mol)
C-H: CS(=O)(=O)c1[c]cc(S)nn1 + [H], 114.5
C-H: CS(=O)(=O)c1c[c]c(S)nn1 + [H], 112.3
C-H: [CH2]S(=O)(=O)c1ccc(S)nn1 + [H], 104.8
S-H: CS(=O)(=O)c1ccc([S])nn1 + [H], 88.4
C-S: CS(=O)(=O)c1cc[c]nn1 + [SH], 87.0
C-S: C[S](=O)=O + Sc1cc[c]nn1, 77.1
C-S: [CH3] + O=[S](=O)c1ccc(S)nn1, 74.2